Deprotonation enthalpies of C=C(C)c1ccc(-c2ccc(N)cc2)[nH]1, calculated (gas phase, 298.15 K, machine-learned potential, ±0.6 kcal/mol)

ion formed                          atom  deprotonation enthalpy (kcal/mol)
C=C(C)c1ccc(-c2ccc(N)cc2)[n-]1      N     347.5
C=C(C)c1ccc(-c2ccc([NH-])cc2)[nH]1  N     358.2